**Reaction energies (calculated, gas phase, 298.15 K, ±0.04 eV)**

reaction: reaction enthalpy (eV), Gibbs energy of reaction (eV), log10 K
O=C(O)c1cccc(S(=O)(=O)c2nnno2)c1 + chlorine (ClCl) ⇌ O=C(O)c1cccc(S(=O)(=O)c2nnno2)c1Cl + hydrogen chloride (Cl): -0.845, -0.804, 13.6
O=C(O)c1cccc(S(=O)(=O)c2nnno2)c1 + chlorine (ClCl) ⇌ O=C(O)c1cc(S(=O)(=O)c2nnno2)ccc1Cl + hydrogen chloride (Cl): -1.002, -0.970, 16.4
C=C(OC)C1CCCCC1N=C(C(C)=O)c1nnsn1 + methanol (CO) ⇌ C=C(OC)C1CCCCC1N=C(c1nnsn1)C(C)(O)OC: -0.503, 0.106, -1.8
C=C(OC)C1CCCCC1N=C(C(C)=O)c1nnsn1 + water (O) ⇌ COC(CO)C1CCCCC1N=C(C(C)=O)c1nnsn1: 0.067, 0.531, -9.0
CC(C)c1cc([N+](=O)[O-])ccn1 + chlorine (ClCl) ⇌ CC(C)c1cc([N+](=O)[O-])cc(Cl)n1 + hydrogen chloride (Cl): -1.291, -1.269, 21.4
CC(C)c1cc([N+](=O)[O-])ccn1 + chlorine (ClCl) ⇌ CC(C)(Cl)c1cc([N+](=O)[O-])ccn1 + hydrogen chloride (Cl): -1.308, -1.260, 21.3
COC(=O)C1(C(C)=O)CCc2ccnnc2C1 + nitric acid (O[N+](=O)[O-]) ⇌ COC(=O)C1(C(C)=O)CCc2cc([N+](=O)[O-])nnc2C1 + water (O): -1.149, -1.085, 18.3
COC(=O)C1(C(C)=O)CCc2ccnnc2C1 + methylamine (CN) ⇌ CN=C(C)C1(C(=O)OC)CCc2ccnnc2C1 + water (O): -0.062, -0.023, 0.4